Spider of single atoms of Al and O, Al18O20, calculated

Start (Å):
O (1.87, 0.09, 0.03); O (-0.41, 1.75, -0.07); Al (-1.57, 0.83, -0.02); O (-1.51, -0.76, -0.08); Al (-0.45, -1.85, -0.03); O (1.12, -1.45, 0.03); Al (3.31, 1.36, 0.83); O (4.68, 1.98, 1.40); Al (5.75, 2.43, 0.08); O (6.88, 2.99, -1.32); Al (1.29, 3.26, 0.84); O (1.97, 4.64, 1.42); Al (2.34, 5.82, 0.11); O (2.75, 7.03, -1.24); Al (-1.41, 3.30, 0.92); O (-2.00, 4.62, 1.46); Al (-2.44, 5.67, 0.14); O (-2.75, 6.74, -1.25); Al (-3.31, 1.43, 0.90); O (-4.66, 1.94, 1.39); Al (-5.76, 2.41, 0.17); O (-6.92, 2.89, -1.25); Al (-3.37, -1.28, 0.81); O (-4.66, -1.94, 1.42); Al (-5.73, -2.40, 0.15); O (-6.93, -2.86, -1.30); Al (-1.25, -3.32, 0.74); O (-1.90, -4.66, 1.39); Al (-2.31, -5.82, 0.07); O (-2.78, -6.91, -1.21); Al (1.30, -3.26, 0.90); O (2.00, -4.66, 1.52); Al (2.53, -5.79, 0.05); O (2.90, -6.84, -1.35); Al (3.23, -1.39, 0.89); O (4.71, -2.00, 1.54); Al (5.86, -2.27, 0.08); O (6.93, -2.81, -1.22)

Relaxed: Al16O18 and Al2O2
Energy released: 5326 kJ/mol, ±2%

Relaxed positions (Å):
O (2.28, -0.29, -2.48); O (-1.03, 1.59, 0.76); Al (-2.30, 0.42, 0.05); O (-1.39, -0.36, -1.18); Al (-0.94, -1.98, -0.96); O (0.84, -2.33, -0.88); Al (2.41, 1.27, -1.81); O (2.71, 2.85, -2.54); Al (3.67, 3.19, -1.18); O (3.61, 1.61, -0.52); Al (0.52, 1.83, -0.07); O (1.05, 3.31, 0.88); Al (2.35, 4.54, 0.94); O (3.60, 4.56, -0.15); Al (-2.06, 2.30, 2.08); O (-1.12, 3.54, 2.84); Al (0.32, 4.13, 2.27); O (1.58, 5.28, 2.28); Al (-4.41, 1.62, 1.26); O (-5.59, 2.77, 0.85); Al (-6.80, 3.82, 0.45); O (-7.95, 4.86, 0.06); Al (-4.16, -0.72, 1.94); O (-4.89, -2.27, 1.82); Al (-3.91, -3.57, 1.44); O (-3.44, -4.69, 0.26); Al (-1.37, -1.79, 1.88); O (-2.27, -3.32, 2.01); Al (-1.76, -4.19, 0.39); O (-0.14, -4.65, 0.57); Al (0.78, -3.22, 0.80); O (2.39, -3.33, 1.36); Al (3.78, -3.41, 0.46); O (5.36, -3.86, 0.17); Al (2.28, -1.71, -1.64); O (3.63, -2.63, -1.13); Al (5.44, -3.22, -1.46); O (6.18, -3.03, -2.87)

Heated to 2200 K, 1.5 ps at each temperature: Al18O20

Spider of single atoms of C and O, C16O23

Start (Å):
O 1.44 0.02 -0.07
O 0.85 1.08 -0.05
O -0.36 1.24 0.04
O -1.03 0.46 -0.00
O -1.12 -0.49 0.05
O -0.32 -1.31 0.00
C 0.80 -1.07 0.09
O 2.26 0.96 0.55
O 3.18 1.38 0.90
C 4.11 1.62 0.05
C 4.83 2.02 -0.91
O 0.97 2.37 0.59
O 1.35 3.45 1.02
O 1.74 3.99 0.12
C 1.94 4.83 -0.93
O -0.97 2.30 0.60
O -1.44 3.34 1.06
O -1.71 4.07 0.02
C -2.10 4.83 -0.93
O -2.32 0.87 0.55
O -3.23 1.38 1.08
C -4.04 1.74 0.04
C -4.92 1.95 -0.95
O -2.22 -0.86 0.75
C -3.30 -1.45 0.96
O -4.06 -1.69 0.18
C -4.86 -2.07 -0.85
C -0.86 -2.37 0.57
O -1.37 -3.37 1.13
C -1.64 -4.17 0.04
C -2.05 -4.90 -0.84
C 0.95 -2.33 0.54
C 1.39 -3.26 0.99
O 1.67 -4.05 0.09
O 2.04 -4.86 -0.77
C 2.24 -0.96 0.58
O 3.34 -1.36 1.02
O 4.05 -1.58 0.06
C 4.90 -1.86 -0.86

Relaxed: C6O5, 2 C2O2, 4 O2 and 6 CO
Energy released: 140.2 eV, ±2%

Heated to 2200 K, 1.5 ps at each temperature: C3O, 3 C2O, 5 O2, 7 CO (carbon monoxide) and 2 O

Spider of single atoms of Cl, Na and O, Na15Cl13O10

Start (Å):
Na (1.41, 1.77, 0.00); O (-0.53, 2.10, -0.03); Cl (-1.79, 0.94, 0.01); O (-1.83, -0.90, 0.14); Na (-0.56, -2.06, -0.23); Cl (1.42, -1.78, 0.01); O (3.83, 1.70, 0.91); O (5.57, 2.34, 1.71); Cl (6.65, 2.89, 0.17); Cl (7.94, 3.37, -1.42); Cl (1.59, 3.80, 0.94); Na (2.19, 5.50, 1.73); Na (2.77, 6.91, 0.07); Cl (3.22, 8.09, -1.46); Na (-1.58, 3.91, 0.95); Na (-2.36, 5.48, 1.64); Na (-2.87, 6.81, 0.17); O (-3.43, 7.96, -1.51); Na (-3.82, 1.56, 0.98); Na (-5.64, 2.19, 1.64); O (-6.82, 2.83, 0.15); Cl (-8.10, 3.27, -1.43); Cl (-3.94, -1.66, 1.02); O (-5.44, -2.42, 1.65); Cl (-6.78, -2.80, 0.06); Cl (-7.99, -3.42, -1.47); Na (-1.59, -3.79, 1.02); Cl (-2.17, -5.54, 1.66); Na (-2.71, -6.79, 0.02); Na (-3.36, -8.06, -1.40); O (1.60, -3.69, 1.15); Na (2.44, -5.53, 1.73); Na (2.85, -6.69, 0.20); Na (3.43, -8.17, -1.42); O (3.93, -1.62, 0.97); Cl (5.43, -2.25, 1.72); O (6.79, -2.62, 0.12); Cl (8.08, -3.25, -1.48)

Relaxed: Na15Cl11O6, O2 (oxygen) and 2 ClO
Energy released: 54.5 eV, ±2%

Relaxed positions (Å):
Na 1.53 -0.26 -1.92
O -0.23 0.60 -2.91
Cl -1.38 0.37 -1.67
O -2.88 0.34 0.60
Na -0.77 -0.48 1.02
Cl 1.53 -1.60 0.29
O 4.82 -0.29 -0.41
O 5.33 0.67 0.10
Cl 5.39 2.77 -2.79
Cl 7.13 3.35 -3.60
Cl 2.66 2.39 -1.61
Na 1.35 3.84 0.31
Na 3.48 4.79 -2.19
Cl 2.03 6.29 -0.76
Na -0.16 2.70 -2.17
Na -2.08 2.37 0.29
Na -0.62 5.90 -0.72
O -0.65 3.83 -0.40
Na -4.78 0.55 -0.38
Na -6.53 -1.56 1.99
O -6.75 0.01 0.47
Cl -7.21 -0.65 -1.01
Cl -4.79 -0.64 4.86
O -4.89 -1.59 3.48
Cl -5.16 -3.62 0.95
Cl -1.82 -4.14 -1.12
Na -3.11 -0.41 2.65
Cl -2.00 -4.91 4.69
Na -3.47 -3.39 3.13
Na -3.97 -5.28 -0.55
O -1.66 -2.17 2.22
Na -0.78 -2.80 4.08
Na -2.98 -1.99 0.29
Na -0.34 -3.43 0.94
O 4.56 1.47 3.57
Cl 5.56 0.26 3.48
O 10.20 -1.45 -1.64
Cl 11.23 -1.48 -2.82

Heated to 2200 K, 1.5 ps at each temperature: Na15Cl10O7, O2, Cl2 and ClO

Stick-man of single atoms of O and P, P8O10

Start (Å):
P (0.77, 1.44, -0.05); P (-0.84, 1.53, 0.12); P (-1.77, 0.08, 0.01); P (-0.92, -1.46, 0.09); O (0.91, -1.43, -0.05); O (-0.03, -3.38, -0.06); O (0.01, -5.06, 0.10); O (0.03, -6.81, -0.00); O (-3.97, -1.23, 0.07); O (-2.55, -2.17, 0.02); P (2.36, -2.41, -0.00); O (4.03, -1.77, -0.06); P (-2.83, -11.45, -0.07); O (-1.99, -10.17, -0.06); P (-1.19, -8.80, -0.04); P (1.22, -8.80, 0.02); O (2.08, -10.17, 0.00); O (2.95, -11.53, -0.07)

Relaxed: P3O5, P3O3, P2 and O2
Energy released: 24.9 eV, ±2%

Relaxed positions (Å):
P (1.22, 0.79, -1.57); P (-0.13, 2.04, -1.09); P (-2.31, -0.48, -0.41); P (-0.71, -1.94, -0.31); O (0.10, -1.67, 1.04); O (0.13, -2.45, -1.39); O (0.23, -4.98, 0.82); O (-0.33, -5.90, 0.28); O (-3.00, -1.86, 0.25); O (-1.95, -2.91, 0.14); P (1.73, -1.81, 1.27); O (2.00, -1.32, 2.62); P (-2.44, -11.62, 0.15); O (-1.08, -10.75, -0.14); P (-0.90, -9.13, -0.03); P (1.10, -8.80, -0.33); O (1.64, -10.40, -0.55); O (2.96, -10.40, -0.78)

Heated to 2200 K, 1.5 ps at each temperature: P2O4, P3O3, P2, PO and O2

Table of single atoms of Br and K, K18Br4

Start (Å):
K (-7.40, -4.89, 0.03); K (-3.85, -4.95, 0.04); K (-0.49, -4.88, -0.02); K (3.02, -5.04, -0.01); K (6.65, -4.83, 0.02); K (7.27, -2.13, -0.01); K (7.33, 1.47, -0.03); K (7.35, 4.91, -0.03); K (4.02, 4.90, -0.04); K (0.39, 4.82, -0.02); K (-3.16, 4.99, -0.15); K (-6.67, 4.91, -0.08); K (-7.27, 2.17, -0.07); K (-7.33, -1.40, 0.07); Br (-7.37, -4.88, -3.65); Br (-7.43, -4.96, -7.43); K (-7.39, 4.89, -3.73); K (-7.43, 5.00, -7.40); Br (7.39, -4.91, -3.67); Br (7.23, -4.98, -7.40); K (7.30, 4.92, -3.68); K (7.42, 4.88, -7.32)

Relaxed: K18Br4
Energy released: 1983 kJ/mol, ±2%

Relaxed positions (Å):
K -4.78 -0.56 -2.70
K -1.56 -3.80 -2.66
K -0.70 -6.83 0.68
K 0.29 -2.18 0.70
K 2.67 -4.70 -1.07
K 3.78 -0.34 -1.68
K 3.07 0.62 2.28
K 6.23 3.12 -0.12
K 1.87 3.75 -0.81
K -0.61 0.52 -2.71
K -1.93 5.33 -1.93
K -5.83 3.42 -0.83
K -2.08 1.54 1.00
K -2.46 -0.44 -6.69
Br -2.40 -1.28 -0.70
Br -3.53 -2.59 -4.72
K -4.25 3.24 -5.07
K 0.23 3.57 -5.48
Br 3.48 -2.27 0.84
Br 1.32 -2.23 -2.76
K 4.64 2.88 -4.46
K 2.14 -0.78 -5.67

Heated to 2200 K, 1.5 ps at each temperature: K15Br3, KBr and 2 K

Tree of single atoms of Br and K, K8Br4

Start (Å):
K (-0.12, -0.04, -0.09); K (-0.01, 2.79, -0.08); K (0.02, 5.59, 0.11); Br (0.05, 8.37, -0.01); K (0.05, 11.30, 0.00); Br (-0.02, 14.11, -0.05); K (-5.97, 5.96, 0.10); K (-2.94, 4.99, -0.03); Br (3.11, 5.02, -0.08); K (6.08, 6.05, -0.05); K (-4.04, 10.97, -0.01); Br (4.04, 11.05, 0.02)

Relaxed: K8Br4
Energy released: 7.9 eV, ±2%

Relaxed positions (Å):
K (-2.16, 1.14, 0.15); K (1.57, 2.81, -0.55); K (2.07, 7.09, 1.56); Br (-0.62, 8.09, 0.43); K (0.85, 10.83, -0.38); Br (-1.75, 12.33, -0.49); K (-6.57, 6.67, 0.02); K (-2.47, 5.54, -0.11); Br (3.77, 4.98, -0.01); K (5.22, 7.37, -1.20); K (-3.35, 9.83, 0.15); Br (3.65, 9.48, 0.27)

Heated to 2200 K, 1.5 ps at each temperature: K7Br4 and K